Computed bond strengths (gas phase, 298.15 K, ±0.02 eV)

C=CC1CC(CC)OC1=O

bond	radicals formed	bond dissociation enthalpy (eV)
C-H	[CH]=CC1CC(CC)OC1=O + hydrogen atom ([H])	4.823
C-H	C=[C]C1CC(CC)OC1=O + hydrogen atom ([H])	4.712
C-H	[CH2]CC1CC(C=C)C(=O)O1 + hydrogen atom ([H])	4.420
C-H	C=CC1[CH]C(CC)OC1=O + hydrogen atom ([H])	4.337
C-H	C=CC1CC([CH]C)OC1=O + hydrogen atom ([H])	4.333
C-H	C=CC1C[C](CC)OC1=O + hydrogen atom ([H])	4.183
C-C	vinyl radical ([CH]=C) + CCC1C[CH]C(=O)O1	4.131
C-C	[CH2]C1CC(C=C)C(=O)O1 + methyl radical ([CH3])	3.958
C-C	C=CC1C[CH]OC1=O + ethyl radical ([CH2]C)	3.886
C-H	C=C[C]1CC(CC)OC1=O + hydrogen atom ([H])	3.467

Cc1cccc(CF)c1

bond	radicals formed	bond dissociation enthalpy (eV)
C-H	Cc1[c]ccc(CF)c1 + hydrogen atom ([H])	4.896
C-H	Cc1cc[c]c(CF)c1 + hydrogen atom ([H])	4.893
C-H	Cc1c[c]cc(CF)c1 + hydrogen atom ([H])	4.882
C-H	Cc1[c]c(CF)ccc1 + hydrogen atom ([H])	4.877
C-C	methyl radical ([CH3]) + FCc1c[c]ccc1	4.477
C-C	Cc1c[c]ccc1 + [CH2]F	4.472
C-F	[CH2]c1cccc(C)c1 + fluorine atom ([F])	4.292
C-H	[CH2]c1cccc(CF)c1 + hydrogen atom ([H])	3.880
C-H	Cc1cccc([CH]F)c1 + hydrogen atom ([H])	3.776

Nc1cc(C=O)[nH]n1

bond	radicals formed	bond dissociation enthalpy (eV)
C-H	Nc1[c]c(C=O)[nH]n1 + hydrogen atom ([H])	5.248
C-N	amino radical ([NH2]) + O=Cc1c[c]n[nH]1	4.769
C-C	Nc1c[c][nH]n1 + formyl radical ([CH]=O)	4.606
N-H	NC1=N[N]C(C=O)=C1 + hydrogen atom ([H])	4.076
C-H	Nc1cc([C]=O)[nH]n1 + hydrogen atom ([H])	3.992
N-H	[NH]c1cc(C=O)[nH]n1 + hydrogen atom ([H])	3.967